**Calculated reaction thermochemistry (gas phase, 298.15 K, ±0.6 kcal/mol)**

reaction	heat of reaction (kcal/mol)
CN(C)C1CCN(Cl)C1 + chlorine (ClCl) -> CN(C)C1CC(Cl)N(Cl)C1 + hydrogen chloride (Cl)	-32.4
CN(C)C1CCN(Cl)C1 + chlorine (ClCl) -> CN(C)C1CN(Cl)CC1Cl + hydrogen chloride (Cl)	-29.2
CN(C)C1CCN(F)C1 + chlorine (ClCl) -> CN(CCl)C1CCN(F)C1 + hydrogen chloride (Cl)	-33.6
CN(C)C1CCN(F)C1 + chlorine (ClCl) -> CN(C)C1CN(F)CC1Cl + hydrogen chloride (Cl)	-27.3
CN(C)C1CCN(O)C1 + chlorine (ClCl) -> CN(C)C1(Cl)CCN(O)C1 + hydrogen chloride (Cl)	-35.3
CN(C)C1CCN(O)C1 + chlorine (ClCl) -> CN(C)C1CCN(O)C1Cl + hydrogen chloride (Cl)	-32.9
CN(C)C1CCN(S(C)(=O)=O)C1 + chlorine (ClCl) -> CN(C)C1CC(Cl)N(S(C)(=O)=O)C1 + hydrogen chloride (Cl)	-34.1
CN(C)C1CCN(S(C)(=O)=O)C1 + chlorine (ClCl) -> CN(C)C1CCN(S(=O)(=O)CCl)C1 + hydrogen chloride (Cl)	-24.1